Computed enthalpies of homolysis (gas phase, 298.15 K, ±1.9 kJ/mol):

CN(C)CC(Cl)=NO:

bond	radicals formed	enthalpy of homolysis (kJ/mol)
C-N	methyl radical, [CH3] + C[N]CC(Cl)=NO	333
C-N	C[N]C + [CH2]C(Cl)=NO	282
C-C	[CH2]N(C)C + ON=[C]Cl	384
C-Cl	CN(C)C[C]=NO + chlorine atom, [Cl]	374
N-O	CN(C)CC(=[N])Cl + hydroxyl radical, [OH]	255
C-H	[CH2]N(C)CC(Cl)=NO + hydrogen atom, [H]	392
C-H	CN(C)[CH]C(Cl)=NO + hydrogen atom, [H]	354
O-H	CN(C)CC(Cl)=N[O] + hydrogen atom, [H]	362

COC(=O)CC=NO:

bond	radicals formed	enthalpy of homolysis (kJ/mol)
C-O	methyl radical, [CH3] + [O]C(=O)CC=NO	373
C-O	methoxy radical, C[O] + O=[C]CC=NO	423
C-C	CO[C]=O + [CH2]C=NO	330
C-C	[CH2]C(=O)OC + [CH]=NO	389
N-O	COC(=O)CC=[N] + hydroxyl radical, [OH]	263
C-H	[CH2]OC(=O)CC=NO + hydrogen atom, [H]	417
C-H	COC(=O)[CH]C=NO + hydrogen atom, [H]	352
C-H	COC(=O)C[C]=NO + hydrogen atom, [H]	447
O-H	COC(=O)CC=N[O] + hydrogen atom, [H]	356

COC(CN(C)C)=NO:

bond	radicals formed	enthalpy of homolysis (kJ/mol)
C-O	methyl radical, [CH3] + CN(C)CC([O])=NO	245
C-O	methoxy radical, C[O] + CN(C)C[C]=NO	408
C-C	CO[C]=NO + [CH2]N(C)C	387
C-N	[CH2]C(=NO)OC + C[N]C	288
C-N	C[N]CC(=NO)OC + methyl radical, [CH3]	333
N-O	COC(=[N])CN(C)C + hydroxyl radical, [OH]	257
C-H	[CH2]OC(CN(C)C)=NO + hydrogen atom, [H]	415
C-H	COC([CH]N(C)C)=NO + hydrogen atom, [H]	350
C-H	[CH2]N(C)CC(=NO)OC + hydrogen atom, [H]	388
O-H	COC(CN(C)C)=N[O] + hydrogen atom, [H]	373